Calculated positions (nm) and forces (kJ/mol/nm, ±9), distorted molecules. Atoms in the order of the SMILES, hydrogens last

## C=CC/C=C\S[C@H](Cl)C=C

Energy above the relaxed shape: 314.3 kJ/mol

atom,x (nm),y (nm),z (nm),Fx (kJ/mol/nm),Fy (kJ/mol/nm),Fz (kJ/mol/nm)
C1,0.3370,0.0769,0.0080,-1724,39,2395
C2,0.2802,0.0723,0.1440,2847,-748,-5504
C3,0.1330,0.1023,0.1784,2421,-1802,-2403
C4,0.0771,0.1688,0.0550,-4239,1043,798
C5,-0.0596,0.1455,0.0133,3837,3097,-2066
S6,-0.1479,0.0139,0.0716,-1195,-1579,-959
C7,-0.2047,-0.0625,-0.0958,4853,3983,-2014
Cl8,-0.2883,0.0720,-0.1844,-598,-188,-50
C9,-0.2802,-0.1785,-0.0876,-3025,-1769,2953
C10,-0.2393,-0.2947,-0.1349,-983,-1511,-281
H11,0.2678,0.1175,-0.0798,1900,-1017,1708
H12,0.4462,0.0352,-0.0071,-2400,1118,101
H13,0.3595,0.0261,0.2038,-928,282,860
H14,0.0888,-0.0030,0.1838,92,1701,1028
H15,0.1525,0.1696,0.2602,-1394,-51,863
H16,0.1178,0.2700,0.0337,-128,-900,-312
H17,-0.0985,0.2190,-0.0774,678,-2109,2493
H18,-0.1059,-0.0710,-0.1716,-2281,-188,2363
H19,-0.3696,-0.1726,-0.0110,1461,-208,-1857
H20,-0.3007,-0.3854,-0.1237,346,540,148
H21,-0.1513,-0.3083,-0.1939,458,267,-263

## O=C(O)CCCC1CCC1

Energy above the relaxed shape: 513.1 kJ/mol

atom,x (nm),y (nm),z (nm),Fx (kJ/mol/nm),Fy (kJ/mol/nm),Fz (kJ/mol/nm)
O1,0.1606,0.0310,-0.2475,-3805,4225,-2225
C2,0.2204,-0.0447,-0.1883,5561,-4951,618
O3,0.2992,-0.1427,-0.2618,-985,1075,-974
C4,0.2606,-0.0624,-0.0446,-9351,-5137,-825
C5,0.1453,-0.0063,0.0423,-536,2095,-4760
C6,-0.0039,-0.0725,0.0256,1816,13283,-4265
C7,-0.0934,0.0166,0.1085,-2568,-3115,-1792
C8,-0.1436,0.1460,0.0468,-590,1354,13577
C9,-0.2887,0.1261,0.0989,4539,-4580,-505
C10,-0.2502,-0.0316,0.0849,1625,3424,5285
H11,0.2872,-0.1204,-0.3596,100,-363,1909
H12,0.3472,-0.0272,-0.0344,6642,2592,1231
H13,0.2524,-0.1760,-0.0358,953,1277,132
H14,0.1529,0.1055,0.0014,-1092,-1813,1347
H15,0.1715,-0.0073,0.1396,736,27,3211
H16,-0.0340,-0.0663,-0.0829,291,-2,985
H17,0.0046,-0.1580,0.0479,668,-11519,3486
H18,-0.0638,0.0073,0.2140,-351,791,-316
H19,-0.1240,0.1666,-0.0390,1643,1551,-10048
H20,-0.1002,0.2326,0.1079,-143,-580,-981
H21,-0.3550,0.1585,0.0362,-4103,1845,-3105
H22,-0.3079,0.1451,0.1999,61,622,1235
H23,-0.2857,-0.0940,0.1625,-587,-561,1063
H24,-0.2631,-0.0843,0.0027,-524,-1539,-4283

## OC(O)(CBr)c1ccc(Cl)cc1

Energy above the relaxed shape: 97.0 kJ/mol

atom,x (nm),y (nm),z (nm),Fx (kJ/mol/nm),Fy (kJ/mol/nm),Fz (kJ/mol/nm)
O1,-0.0396,-0.1432,0.1930,1680,-539,-1395
C2,0.0114,-0.1359,0.0567,-3166,-596,322
O3,-0.0671,-0.2327,-0.0225,5863,132,-337
C4,0.1592,-0.1657,0.0384,-2036,-1443,2392
Br5,0.2048,-0.3408,0.1183,-23,568,-62
C6,-0.0190,0.0042,0.0077,109,-2189,-3291
C7,-0.0393,0.0289,-0.1301,877,-3658,31
C8,-0.0556,0.1527,-0.1799,-186,463,-964
C9,-0.0611,0.2610,-0.0960,-24,251,1155
Cl10,-0.0843,0.4186,-0.1598,-47,207,-33
C11,-0.0480,0.2392,0.0401,193,1240,180
C12,-0.0208,0.1098,0.0843,-278,2484,4933
H13,0.0000,-0.2273,0.2231,-389,372,217
H14,-0.1552,-0.2250,-0.0090,-3894,840,1041
H15,0.1799,-0.1777,-0.0599,658,-150,-2865
H16,0.2136,-0.0896,0.0845,1029,881,731
H17,-0.0317,-0.0648,-0.1930,-304,1439,320
H18,-0.0639,0.1689,-0.2841,-122,30,-835
H19,-0.0531,0.3257,0.1092,51,-821,-438
H20,-0.0108,0.0911,0.1947,7,487,-1102

## N[C@H]1C[C@H]1/C=C\Cc1ccccc1

Energy above the relaxed shape: 889.3 kJ/mol

atom,x (nm),y (nm),z (nm),Fx (kJ/mol/nm),Fy (kJ/mol/nm),Fz (kJ/mol/nm)
N1,-0.2724,-0.0914,-0.2360,-1125,46,-1722
C2,-0.2880,0.0412,-0.1561,9066,-5246,-6881
C3,-0.3812,0.0364,-0.0710,-1120,12001,4138
C4,-0.2147,0.0461,-0.0207,-3688,-8283,-1864
C5,-0.1670,-0.0914,0.0460,1142,3574,-938
C6,-0.0584,-0.0947,0.1300,-2654,3541,-2620
C7,0.0264,0.0298,0.1736,-1306,1214,-12382
C8,0.1662,0.0210,0.0909,-5318,2064,22753
C9,0.2695,0.0275,0.1786,6838,-117,2207
C10,0.4083,0.0172,0.1348,-5623,169,-2383
C11,0.4133,0.0075,-0.0071,3107,1156,737
C12,0.3053,0.0159,-0.0893,-958,-1404,2781
C13,0.1743,0.0089,-0.0212,4203,-1359,-22987
H14,-0.3525,-0.0887,-0.3106,1850,-97,1728
H15,-0.1844,-0.1076,-0.2939,-1306,941,1259
H16,-0.2652,0.1110,-0.2255,95,2955,-1267
H17,-0.4136,0.1398,-0.0371,-460,-1337,-627
H18,-0.4197,-0.0293,-0.0244,-4826,-8743,5002
H19,-0.1713,0.1293,-0.0003,2022,4987,1529
H20,-0.2056,-0.1806,0.0000,-384,-201,241
H21,-0.0391,-0.1919,0.1530,1484,-2224,1312
H22,0.0311,0.0093,0.2615,1604,-926,10288
H23,-0.0153,0.1359,0.1428,285,-2324,1017
H24,0.2723,0.0373,0.2872,-1294,61,-221
H25,0.4939,0.0234,0.1922,1226,-6,1219
H26,0.5184,0.0147,-0.0434,-914,-454,-405
H27,0.3218,-0.0113,-0.1884,-288,202,-1682
H28,0.1014,0.0030,-0.0964,-1659,-190,-236